Distorted molecules: computed forces (eV/Å, ±0.009) and positions (Å); atoms in the order of the SMILES, hydrogens last

# C=CC/C(F)=N\O

Energy above the relaxed shape: 4.168 eV

C1: force (-0.285, -2.359, 0.286); at (-0.344, -2.163, -0.585)
C2: force (3.628, 2.114, -0.083); at (-0.637, -0.914, -0.415)
C3: force (4.878, -2.561, 0.824); at (0.453, 0.134, -0.353)
C4: force (-3.860, 3.108, -2.174); at (0.650, 0.807, 1.011)
F5: force (-1.185, 2.076, -1.172); at (1.173, 0.036, 2.018)
N6: force (6.505, -8.534, 6.823); at (-0.077, 2.016, 1.170)
O7: force (1.877, -13.836, -14.104); at (-0.593, 2.609, 0.177)
H8: force (-0.172, 0.414, -0.153); at (0.650, -2.604, -0.584)
H9: force (-0.162, -0.666, -0.223); at (-1.180, -2.829, -0.584)
H10: force (-2.875, 0.660, 0.170); at (-1.567, -0.513, -0.372)
H11: force (-3.381, 1.387, 0.910); at (1.617, -0.438, -0.632)
H12: force (-0.538, 0.903, -0.503); at (0.434, 0.859, -1.124)
H13: force (-4.429, 17.296, 9.397); at (-0.714, 3.223, 0.626)

# C[Si](C)(C)C1=C[C@@H]1[N+](=O)[O-]

Energy above the relaxed shape: 7.007 eV

C1: force (-12.443, 4.108, -2.844); at (-0.073, -1.572, 2.077)
Si2: force (-2.720, -0.044, 1.283); at (-0.192, -0.841, 0.280)
C3: force (6.737, 3.882, -3.077); at (-2.100, -0.184, -0.302)
C4: force (-6.518, -3.571, 2.061); at (0.456, -2.056, -0.836)
C5: force (-4.397, -4.045, -3.051); at (0.910, 0.577, 0.359)
C6: force (7.548, 5.926, 4.947); at (1.717, 1.455, 0.479)
C7: force (-7.145, 4.282, 12.719); at (1.416, 1.739, -0.899)
N8: force (-5.979, 1.488, -3.371); at (0.371, 2.749, -1.000)
O9: force (1.884, -0.490, 1.643); at (0.152, 3.105, -2.208)
O10: force (4.707, -1.883, -0.516); at (-0.648, 3.104, -0.197)
H11: force (1.522, -2.172, 0.008); at (-0.563, -0.580, 2.539)
H12: force (2.153, 0.924, 0.076); at (-0.940, -2.344, 2.179)
H13: force (8.154, -1.953, 2.364); at (0.819, -1.742, 2.252)
H14: force (-1.338, 0.530, 0.832); at (-2.172, 0.630, 0.362)
H15: force (0.052, -0.740, 2.717); at (-2.032, 0.211, -1.441)
H16: force (-3.576, -4.471, 0.636); at (-2.513, -1.060, -0.335)
H17: force (-0.326, 2.541, -5.990); at (0.413, -1.705, -1.730)
H18: force (2.437, 2.349, 0.899); at (-0.374, -3.005, -0.982)
H19: force (5.078, -2.232, 1.189); at (1.370, -2.368, -0.749)
H20: force (-0.906, -0.362, -2.205); at (2.333, 1.850, 1.392)
H21: force (5.076, -4.068, -10.320); at (1.790, 1.401, -1.627)